Conformers (calculated, isolated molecules, atoms numbered as in the SMILES, hydrogens last, machine-learned potential, ±0.004 eV)

COc1ccc([C@H]2C=CCOO2)cc1:

{"conformer": "1", "shape": "C1-O2-C3-C4 -179°; C5-C6-C7-C8 -48°", "energy_above_the_lowest_ev": 0.000}
{"conformer": "2", "shape": "C1-O2-C3-C4 0°; C5-C6-C7-C8 -47°", "energy_above_the_lowest_ev": 0.005}
{"conformer": "3", "shape": "C1-O2-C3-C4 -1°; C5-C6-C7-C8 -32°", "energy_above_the_lowest_ev": 0.029}
{"conformer": "4", "shape": "C1-O2-C3-C4 0°; C5-C6-C7-C8 138°", "energy_above_the_lowest_ev": 0.034}
{"conformer": "5", "shape": "C1-O2-C3-C4 -179°; C5-C6-C7-C8 -117°", "energy_above_the_lowest_ev": 0.073}

O=C(O)C[C@H](Cl)c1ccncc1:

{"conformer": "1", "shape": "O1-C2-O3-H13 1°; O1-C2-C4-C5 23°; C2-C4-C5-Cl6 -170°; C4-C5-C7-C8 67°", "energy_above_the_lowest_ev": 0.000}
{"conformer": "2", "shape": "O1-C2-O3-H13 0°; O1-C2-C4-C5 -34°; C2-C4-C5-Cl6 -68°; C4-C5-C7-C8 -107°", "energy_above_the_lowest_ev": 0.019}
{"conformer": "3", "shape": "O1-C2-O3-H13 -2°; O1-C2-C4-C5 133°; C2-C4-C5-Cl6 -60°; C4-C5-C7-C8 -108°", "energy_above_the_lowest_ev": 0.044}
{"conformer": "4", "shape": "O1-C2-O3-H13 0°; O1-C2-C4-C5 -136°; C2-C4-C5-Cl6 -178°; C4-C5-C7-C8 -115°", "energy_above_the_lowest_ev": 0.048}
{"conformer": "5", "shape": "O1-C2-O3-H13 0°; O1-C2-C4-C5 5°; C2-C4-C5-Cl6 64°; C4-C5-C7-C8 -78°", "energy_above_the_lowest_ev": 0.110}

CC(=O)Nc1c(CO)cccc1C(=O)OC1Cc2ccccc2C1:

{"conformer": "1", "shape": "C1-C2-N4-C5 171°; C2-N4-C5-C6 57°; C5-C6-C7-O8 -108°; C6-C7-O8-H31 68°; C11-C12-C13-O14 162°; hydrogen bond N4-H···O14 1.90 Å; hydrogen bond O8-H···O3 1.93 Å", "energy_above_the_lowest_ev": 0.000}
{"conformer": "2", "shape": "C1-C2-N4-C5 -171°; C2-N4-C5-C6 -59°; C5-C6-C7-O8 108°; C6-C7-O8-H31 -66°; C11-C12-C13-O14 26°; hydrogen bond O8-H···O3 1.92 Å", "energy_above_the_lowest_ev": 0.008}
{"conformer": "3", "shape": "C1-C2-N4-C5 -165°; C2-N4-C5-C6 -59°; C5-C6-C7-O8 109°; C6-C7-O8-H31 -67°; C11-C12-C13-O14 -160°; hydrogen bond N4-H···O14 1.91 Å; hydrogen bond O8-H···O3 1.94 Å", "energy_above_the_lowest_ev": 0.033}
{"conformer": "4", "shape": "C1-C2-N4-C5 168°; C2-N4-C5-C6 58°; C5-C6-C7-O8 147°; C6-C7-O8-H31 -64°; C11-C12-C13-O14 160°; hydrogen bond N4-H···O14 1.92 Å", "energy_above_the_lowest_ev": 0.135}
{"conformer": "5", "shape": "C1-C2-N4-C5 -168°; C2-N4-C5-C6 -61°; C5-C6-C7-O8 108°; C6-C7-O8-H31 -66°; C11-C12-C13-O14 20°; hydrogen bond O8-H···O3 1.94 Å", "energy_above_the_lowest_ev": 0.154}

COc1cc2nc(/C=N/O)ccc2cc1[C@H](N)[C@H](O)Cl:

{"conformer": "1", "shape": "C1-O2-C3-C4 -3°; N6-C7-C8-N9 180°; C8-N9-O10-H26 -180°; C14-C15-C16-N17 26°; C15-C16-N17-H31 -74°", "energy_above_the_lowest_ev": 0.000}
{"conformer": "2", "shape": "C1-O2-C3-C4 1°; N6-C7-C8-N9 -179°; C8-N9-O10-H26 -180°; C14-C15-C16-N17 -119°; C15-C16-N17-H31 -64°", "energy_above_the_lowest_ev": 0.002}
{"conformer": "3", "shape": "C1-O2-C3-C4 0°; N6-C7-C8-N9 0°; C8-N9-O10-H26 -180°; C14-C15-C16-N17 15°; C15-C16-N17-H31 65°; hydrogen bond O19-H···N17 2.14 Å", "energy_above_the_lowest_ev": 0.028}

COc1cc2nc(/C=N/O)ccc2cc1[C@H](N)[C@@H](O)Cl:

{"conformer": "1", "shape": "C1-O2-C3-C4 0°; N6-C7-C8-N9 -180°; C8-N9-O10-H26 -180°; C14-C15-C16-N17 17°; C15-C16-N17-H31 52°; hydrogen bond O19-H···N17 2.12 Å", "energy_above_the_lowest_ev": 0.000}
{"conformer": "2", "shape": "C1-O2-C3-C4 -3°; N6-C7-C8-N9 -179°; C8-N9-O10-H26 180°; C14-C15-C16-N17 -124°; C15-C16-N17-H31 -45°; hydrogen bond O19-H···N17 1.99 Å", "energy_above_the_lowest_ev": 0.141}
{"conformer": "3", "shape": "C1-O2-C3-C4 0°; N6-C7-C8-N9 -179°; C8-N9-O10-H26 -180°; C14-C15-C16-N17 -118°; C15-C16-N17-H31 180°", "energy_above_the_lowest_ev": 0.174}
{"conformer": "4", "shape": "C1-O2-C3-C4 -5°; N6-C7-C8-N9 -179°; C8-N9-O10-H26 -180°; C14-C15-C16-N17 -142°; C15-C16-N17-H31 32°; hydrogen bond O19-H···N17 2.12 Å", "energy_above_the_lowest_ev": 0.182}

COc1cc2nc(/C=N\O)ccc2cc1[C@H](N)[C@H](O)Cl:

{"conformer": "1", "shape": "C1-O2-C3-C4 -2°; N6-C7-C8-N9 0°; C8-N9-O10-H26 0°; C14-C15-C16-N17 25°; C15-C16-N17-H31 63°; hydrogen bond O10-H···N6 1.73 Å", "energy_above_the_lowest_ev": 0.000}
{"conformer": "2", "shape": "C1-O2-C3-C4 0°; N6-C7-C8-N9 176°; C8-N9-O10-H26 -179°; C14-C15-C16-N17 15°; C15-C16-N17-H31 -56°; hydrogen bond O19-H···N17 2.14 Å", "energy_above_the_lowest_ev": 0.010}
{"conformer": "3", "shape": "C1-O2-C3-C4 1°; N6-C7-C8-N9 0°; C8-N9-O10-H26 0°; C14-C15-C16-N17 -120°; C15-C16-N17-H31 55°; hydrogen bond O10-H···N6 1.73 Å", "energy_above_the_lowest_ev": 0.088}
{"conformer": "4", "shape": "C1-O2-C3-C4 2°; N6-C7-C8-N9 0°; C8-N9-O10-H26 0°; C14-C15-C16-N17 -120°; C15-C16-N17-H31 -73°; hydrogen bond O10-H···N6 1.73 Å", "energy_above_the_lowest_ev": 0.104}